**Enthalpies of isomers of C10H18S (calculated, isolated molecules, 298.15 K, machine-learned potential, ±0.2 kcal/mol)**

{"isomer": "C=C(C)[C@@H]1CC[C@@H](SC)CC1", "delta_h_relative_to_the_lowest_isomer_listed_kcal_per_mol": 0.0}
{"isomer": "C=C(C)[C@@H]1CC[C@H](SC)CC1", "delta_h_relative_to_the_lowest_isomer_listed_kcal_per_mol": 0.5}